**Conformers (calculated, gas phase, atoms numbered as in the SMILES, hydrogens last, ±0.4 kJ/mol)**

CC[C@](N)(F)C#N

conformer: shape | ΔE (kJ/mol)
1: C1-C2-C3-N4 178°; C2-C3-N4-H13 -179° | 0.00
2: C1-C2-C3-N4 -63°; C2-C3-N4-H13 -180° | 0.29
3: C1-C2-C3-N4 58°; C2-C3-N4-H13 -58° | 2.46
4: C1-C2-C3-N4 175°; C2-C3-N4-H13 36° | 10.99
5: C1-C2-C3-N4 -65°; C2-C3-N4-H13 167° | 12.22

CCC[C@](N)(C#N)C(C)(C)C

1: C1-C2-C3-C4 173°; C2-C3-C4-N5 61°; C3-C4-N5-H19 -171°; C3-C4-C8-C9 -56° | 0.00
2: C1-C2-C3-C4 -175°; C2-C3-C4-N5 65°; C3-C4-N5-H19 66°; C3-C4-C8-C9 -57° | 8.52
3: C1-C2-C3-C4 62°; C2-C3-C4-N5 45°; C3-C4-N5-H19 -175°; C3-C4-C8-C9 60° | 8.60
4: C1-C2-C3-C4 -100°; C2-C3-C4-N5 57°; C3-C4-N5-H19 -171°; C3-C4-C8-C9 64° | 9.93
5: C1-C2-C3-C4 164°; C2-C3-C4-N5 -62°; C3-C4-N5-H19 -172°; C3-C4-C8-C9 48° | 14.16

CCC[C@](N)(C#N)[N+](=O)[O-]

1: C1-C2-C3-C4 -177°; C2-C3-C4-N5 -176°; C3-C4-N5-H18 60°; C3-C4-N8-O9 102° | 0.00
2: C1-C2-C3-C4 179°; C2-C3-C4-N5 63°; C3-C4-N5-H18 59°; C3-C4-N8-O9 -102° | 0.00
3: C1-C2-C3-C4 -66°; C2-C3-C4-N5 -168°; C3-C4-N5-H18 -177°; C3-C4-N8-O9 -78° | 4.82
4: C1-C2-C3-C4 -65°; C2-C3-C4-N5 -49°; C3-C4-N5-H18 180°; C3-C4-N8-O9 -130° | 5.79
5: C1-C2-C3-C4 90°; C2-C3-C4-N5 -176°; C3-C4-N5-H18 61°; C3-C4-N8-O9 100° | 6.94

CCC[C@](N)(C#N)c1ccc([N+](=O)[O-])cc1

1: C1-C2-C3-C4 176°; C2-C3-C4-N5 60°; C3-C4-N5-H24 -62°; C3-C4-C8-C9 -82°; C10-C11-N12-O13 -180° | 0.00
2: C1-C2-C3-C4 176°; C2-C3-C4-N5 -62°; C3-C4-N5-H24 -56°; C3-C4-C8-C9 -96°; C10-C11-N12-O13 179° | 2.74
3: C1-C2-C3-C4 90°; C2-C3-C4-N5 -179°; C3-C4-N5-H24 -58°; C3-C4-C8-C9 104°; C10-C11-N12-O13 -2° | 5.52
4: C1-C2-C3-C4 -67°; C2-C3-C4-N5 -168°; C3-C4-N5-H24 -57°; C3-C4-C8-C9 107°; C10-C11-N12-O13 -179° | 5.80
5: C1-C2-C3-C4 64°; C2-C3-C4-N5 49°; C3-C4-N5-H24 -62°; C3-C4-C8-C9 -84°; C10-C11-N12-O13 -3° | 8.02

CCC[C@](N)(S)C#N

1: C1-C2-C3-C4 177°; C2-C3-C4-N5 -175°; C3-C4-N5-H16 178°; C3-C4-S6-H18 -179° | 0.00
2: C1-C2-C3-C4 -176°; C2-C3-C4-N5 -60°; C3-C4-N5-H16 -176°; C3-C4-S6-H18 65° | 0.24
3: C1-C2-C3-C4 178°; C2-C3-C4-N5 179°; C3-C4-N5-H16 173°; C3-C4-S6-H18 -82° | 0.35
4: C1-C2-C3-C4 -175°; C2-C3-C4-N5 -63°; C3-C4-N5-H16 57°; C3-C4-S6-H18 -79° | 1.60
5: C1-C2-C3-C4 177°; C2-C3-C4-N5 -174°; C3-C4-N5-H16 -58°; C3-C4-S6-H18 55° | 4.62

CN(C)[C@](N)(C#N)CC#N

1: C1-N2-C4-N5 -174°; N2-C4-N5-H17 62°; N2-C4-C8-C9 -58° | 0.00
2: C1-N2-C4-N5 -61°; N2-C4-N5-H17 -178°; N2-C4-C8-C9 -178° | 2.79
3: C1-N2-C4-N5 -63°; N2-C4-N5-H17 173°; N2-C4-C8-C9 175° | 6.26
4: C1-N2-C4-N5 57°; N2-C4-N5-H17 -58°; N2-C4-C8-C9 -86° | 7.61
5: C1-N2-C4-N5 161°; N2-C4-N5-H17 -173°; N2-C4-C8-C9 60° | 7.65